Conformers, computed (gas phase, atoms numbered as in the SMILES, hydrogens last, machine-learned potential, ±0.004 eV)

N#Cc1ccc(CS(N)(=O)=O)cc1

{"conformer": "1", "shape": "C5-C6-C7-S8 78°; C6-C7-S8-N9 60°; C7-S8-N9-H18 -111°", "delta_e_ev": 0.000}
{"conformer": "2", "shape": "C5-C6-C7-S8 89°; C6-C7-S8-N9 -180°; C7-S8-N9-H18 117°", "delta_e_ev": 0.026}
{"conformer": "3", "shape": "C5-C6-C7-S8 108°; C6-C7-S8-N9 -55°; C7-S8-N9-H18 -70°", "delta_e_ev": 0.048}

NCS(N)(=O)=O

{"conformer": "1", "shape": "H7-N1-C2-S3 -63°; N1-C2-S3-N4 62°; C2-S3-N4-H11 112°", "delta_e_ev": 0.000}
{"conformer": "2", "shape": "H7-N1-C2-S3 -59°; N1-C2-S3-N4 -180°; C2-S3-N4-H11 -116°", "delta_e_ev": 0.013}
{"conformer": "3", "shape": "H7-N1-C2-S3 169°; N1-C2-S3-N4 -59°; C2-S3-N4-H11 -74°", "delta_e_ev": 0.081}
{"conformer": "4", "shape": "H7-N1-C2-S3 166°; N1-C2-S3-N4 -65°; C2-S3-N4-H11 98°", "delta_e_ev": 0.107}
{"conformer": "5", "shape": "H7-N1-C2-S3 166°; N1-C2-S3-N4 173°; C2-S3-N4-H11 122°", "delta_e_ev": 0.189}

NS(=O)(=O)CB(O)O

{"conformer": "1", "shape": "H9-N1-S2-O3 0°; N1-S2-C5-B6 65°; S2-C5-B6-O7 33°; C5-B6-O7-H13 -2°; C5-B6-O8-H14 -177°; hydrogen bond O7-H···O4 1.95 Å", "delta_e_ev": 0.000}
{"conformer": "2", "shape": "H9-N1-S2-O3 -6°; N1-S2-C5-B6 -62°; S2-C5-B6-O7 146°; C5-B6-O7-H13 -3°; C5-B6-O8-H14 1°; hydrogen bond O8-H···O3 1.98 Å", "delta_e_ev": 0.129}
{"conformer": "3", "shape": "H9-N1-S2-O3 -59°; N1-S2-C5-B6 -67°; S2-C5-B6-O7 -119°; C5-B6-O7-H13 5°; C5-B6-O8-H14 -178°; hydrogen bond N1-H···O8 2.27 Å", "delta_e_ev": 0.166}
{"conformer": "4", "shape": "H9-N1-S2-O3 -30°; N1-S2-C5-B6 -69°; S2-C5-B6-O7 46°; C5-B6-O7-H13 -179°; C5-B6-O8-H14 4°", "delta_e_ev": 0.194}

NS(=O)(=O)CC(F)F

{"conformer": "1", "shape": "H9-N1-S2-O3 -52°; N1-S2-C5-C6 -72°; S2-C5-C6-F7 -178°", "delta_e_ev": 0.000}
{"conformer": "2", "shape": "H9-N1-S2-O3 -15°; N1-S2-C5-C6 -76°; S2-C5-C6-F7 64°", "delta_e_ev": 0.009}
{"conformer": "3", "shape": "H9-N1-S2-O3 -129°; N1-S2-C5-C6 171°; S2-C5-C6-F7 73°", "delta_e_ev": 0.068}
{"conformer": "4", "shape": "H9-N1-S2-O3 4°; N1-S2-C5-C6 -62°; S2-C5-C6-F7 165°", "delta_e_ev": 0.075}
{"conformer": "5", "shape": "H9-N1-S2-O3 -15°; N1-S2-C5-C6 -72°; S2-C5-C6-F7 47°", "delta_e_ev": 0.138}